## Computed electron affinities of radicals (isolated molecules, 298.15 K, from a machine-learned potential, ±0.02 eV)

| radical | anion | electron affinity (eV) |
| --- | --- | --- |
| C=C[CH]C(=O)CN(C)C | C=C[CH-]C(=O)CN(C)C | 1.881 |
| C=CCC(=O)[CH]N(C)C | C=CCC(=O)[CH-]N(C)C | 1.303 |
| [NH]c1cc2ccc(C3CC3)cc2o1 | [NH-]c1cc2ccc(C3CC3)cc2o1 | 1.781 |
| [CH2]C(=O)Oc1cccc(S(=O)(=O)NCCl)c1 | [CH2-]C(=O)Oc1cccc(S(=O)(=O)NCCl)c1 | 2.674 |
| CC(=O)Oc1cccc(S(=O)(=O)[N]CCl)c1 | CC(=O)Oc1cccc(S(=O)(=O)[N-]CCl)c1 | 3.894 |
| N#C[C]1CCC(=O)C(CO)C1 | N#C[C-]1CCC(=O)C(CO)C1 | 1.843 |
| N#CC1C[CH]C(=O)C(CO)C1 | N#CC1C[CH-]C(=O)C(CO)C1 | 2.388 |
| N#CC1CCC(=O)[C](CO)C1 | N#CC1CCC(=O)[C-](CO)C1 | 2.475 |
| N#CC1CCC(=O)C(C[O])C1 | N#CC1CCC(=O)C(C[O-])C1 | 2.686 |
| COC(=O)c1ccc2cccc(C[NH])c2c1 | COC(=O)c1ccc2cccc(C[NH-])c2c1 | 1.280 |